Computed vibrations (isolated molecules, harmonic):

**C[C@H]1C=N1, C3H5N**

Harmonic vibrations (cm^-1): 156, 373, 423, 692, 781, 878, 1006, 1071, 1091, 1122, 1304, 1408, 1426, 1496, 1503, 1688, 3038, 3110, 3122, 3141, 3224
Zero-point energy: 1.987 eV
Entropy at 298.15 K (vibrations below 60 cm^-1 counted as 60): 280.1 J/(mol K)
Rotational constants (GHz): 22.581, 6.651, 6.192

**[SiH3]COCC1CCC1, C6H14OSi**

Harmonic vibrations (cm^-1): 51, 73, 73, 143, 148, 163, 264, 318, 318, 527, 536, 601, 667, 754, 779, 793, 877, 908, 909, 939, 940, 957, 960, 970, 977, 1002, 1101, 1126, 1159, 1174, 1206, 1241, 1252, 1254, 1261, 1271, 1276, 1313, 1316, 1390, 1420, 1484, 1485, 1491, 1513, 1521, 2248, 2264, 2267, 2965, 2971, 3001, 3008, 3056, 3064, 3067, 3072, 3116, 3127, 3138
Zero-point energy: 5.100 eV
Entropy at 298.15 K (vibrations below 60 cm^-1 counted as 60): 415.9 J/(mol K)
Rotational constants (GHz): 3.720, 0.715, 0.672

**OCc1ccc([C@H](O)[C@H]2C[C@H]3CCSC[C@]3(F)C2)c(F)c1, C16H20F2O2S**

Harmonic vibrations (cm^-1): 16, 31, 40, 47, 79, 106, 136, 162, 168, 174, 199, 234, 250, 270, 283, 288, 309, 328, 341, 350, 373, 407, 416, 428, 465, 469, 511, 532, 549, 580, 606, 628, 672, 682, 692, 721, 749, 762, 773, 812, 838, 844, 851, 862, 894, 905, 933, 956, 983, 985, 1001, 1011, 1013, 1050, 1061, 1072, 1090, 1106, 1114, 1125, 1132, 1144, 1162, 1180, 1190, 1202, 1218, 1225, 1248, 1260, 1279, 1290, 1293, 1296, 1304, 1312, 1324, 1330, 1343, 1354, 1365, 1375, 1377, 1391, 1408, 1422, 1440, 1460, 1461, 1473, 1486, 1487, 1505, 1515, 1544, 1626, 1674, 2998, 3004, 3030, 3034, 3037, 3048, 3056, 3060, 3083, 3092, 3099, 3106, 3108, 3113, 3116, 3178, 3204, 3219, 3793, 3835
Zero-point energy: 9.215 eV
Entropy at 298.15 K (vibrations below 60 cm^-1 counted as 60): 594.8 J/(mol K)
Rotational constants (GHz): 0.718, 0.120, 0.115